Calculated tautomeric equilibria (isolated molecules, 298.15 K, machine-learned potential, ±0.4 kcal/mol)

tautomer A	tautomer B	ΔH (A to B) (kcal/mol)	ΔG (A to B) (kcal/mol)
CC(C)(C)C=CS	CC(C)(C)CC=S	0.8	0.8
COCC(=O)C1CCO1	COCC(O)=C1CCO1	6.7	6.7
COCC(=O)C1CCO1	COC=C(O)C1CCO1	5.2	5.1
CC(=O)CC1COC1=O	CC(O)=CC1COC1=O	8.7	9.9
CC(=O)CC1COC1=O	CC(O)=CC1=C(O)OC1	36.1	36.6
CC(=O)CC1COC1=O	C=C(O)CC1=C(O)OC1	43.1	44.1
CC(=O)CC1COC1=O	CC(=O)CC1=C(O)OC1	28.1	28.3
CC(=O)NC(N)C(=O)O	CC(O)=NC(=N)C(O)O	22.4	22.5
CC(=O)NC(N)C(=O)O	C=C(O)NC(=N)C(O)O	36.1	36.3
CC(=O)NC(N)C(=O)O	CC(O)=NC(N)=C(O)O	29.5	29.4
CC(=O)NC(N)C(=O)O	C=C(O)N=C(N)C(O)O	35.5	35.5
CC(=O)CC(N)O	CC(O)=CC(N)O	8.7	9.5
CC(=O)CC(N)O	C=C(O)CC(N)O	11.6	12.6
Nc1ccnc(F)c1	N=c1cc[nH]c(F)c1	21.4	21.1
NNc1ncn[nH]1	NNc1nc[nH]n1	0.0	-0.1
NNc1ncn[nH]1	NNc1nnc[nH]1	6.8	6.6
NNc1ncn[nH]1	NN=c1nc[nH][nH]1	20.6	20.8
NNc1ncn[nH]1	NN=c1[nH]cn[nH]1	10.6	9.6
CN(CF)C(=O)CCO	CN(CF)C(O)=CCO	21.2	21.8
CS(=O)CC(=O)C=[N+]=[N-]	CS(=O)C=C(O)C=[N+]=[N-]	8.7	9.2
N#CC1CCCCC1=O	N#CC1=C(O)CCCC1	1.6	1.6
N#CC1CCCCC1=O	N#CC1CCCC=C1O	9.1	9.1
C=CCC=CC[N+](=O)[O-]	C=CCC=CC=[N+]([O-])O	6.3	6.4
CC(=S)[N+](=O)[O-]	C=C(S)[N+](=O)[O-]	0.6	0.2